# Calculated bond dissociation enthalpies (isolated molecules, 298.15 K, ±0.03 eV)

## CS(=O)(=O)c1cccc(NCO)c1

{"bond": "C-H", "radicals_formed": "CS(=O)(=O)c1[c]ccc(NCO)c1 + [H]", "bond_dissociation_enthalpy_ev": 5.000}
{"bond": "C-H", "radicals_formed": "CS(=O)(=O)c1[c]c(NCO)ccc1 + [H]", "bond_dissociation_enthalpy_ev": 4.913}
{"bond": "C-H", "radicals_formed": "CS(=O)(=O)c1c[c]cc(NCO)c1 + [H]", "bond_dissociation_enthalpy_ev": 4.896}
{"bond": "C-H", "radicals_formed": "CS(=O)(=O)c1cc[c]c(NCO)c1 + [H]", "bond_dissociation_enthalpy_ev": 4.880}
{"bond": "O-H", "radicals_formed": "CS(=O)(=O)c1cccc(NC[O])c1 + [H]", "bond_dissociation_enthalpy_ev": 4.615}
{"bond": "C-H", "radicals_formed": "[CH2]S(=O)(=O)c1cccc(NCO)c1 + [H]", "bond_dissociation_enthalpy_ev": 4.521}
{"bond": "C-N", "radicals_formed": "CS(=O)(=O)c1c[c]ccc1 + [NH]CO", "bond_dissociation_enthalpy_ev": 4.431}
{"bond": "C-H", "radicals_formed": "CS(=O)(=O)c1cccc(N[CH]O)c1 + [H]", "bond_dissociation_enthalpy_ev": 4.071}
{"bond": "N-H", "radicals_formed": "CS(=O)(=O)c1cccc([N]CO)c1 + [H]", "bond_dissociation_enthalpy_ev": 3.968}
{"bond": "C-O", "radicals_formed": "[CH2]Nc1cccc(S(C)(=O)=O)c1 + [OH]", "bond_dissociation_enthalpy_ev": 3.900}
{"bond": "C-S", "radicals_formed": "C[S](=O)=O + OCNc1c[c]ccc1", "bond_dissociation_enthalpy_ev": 3.618}
{"bond": "C-N", "radicals_formed": "CS(=O)(=O)c1cccc([NH])c1 + [CH2]O", "bond_dissociation_enthalpy_ev": 3.318}
{"bond": "C-S", "radicals_formed": "[CH3] + O=[S](=O)c1cccc(NCO)c1", "bond_dissociation_enthalpy_ev": 3.108}

## CC(C)(C)c1csc(-c2ccccc2)n1

{"bond": "C-C", "radicals_formed": "CC(C)(C)c1cs[c]n1 + [c]1ccccc1", "bond_dissociation_enthalpy_ev": 5.165}
{"bond": "C-H", "radicals_formed": "CC(C)(C)c1[c]sc(-c2ccccc2)n1 + [H]", "bond_dissociation_enthalpy_ev": 5.113}
{"bond": "C-H", "radicals_formed": "CC(C)(C)c1csc(-c2cc[c]cc2)n1 + [H]", "bond_dissociation_enthalpy_ev": 4.900}
{"bond": "C-H", "radicals_formed": "CC(C)(C)c1csc(-c2c[c]ccc2)n1 + [H]", "bond_dissociation_enthalpy_ev": 4.886}
{"bond": "C-H", "radicals_formed": "CC(C)(C)c1csc(-c2[c]cccc2)n1 + [H]", "bond_dissociation_enthalpy_ev": 4.876}
{"bond": "C-C", "radicals_formed": "C[C](C)C + [c]1csc(-c2ccccc2)n1", "bond_dissociation_enthalpy_ev": 4.512}
{"bond": "C-H", "radicals_formed": "[CH2]C(C)(C)c1csc(-c2ccccc2)n1 + [H]", "bond_dissociation_enthalpy_ev": 4.456}
{"bond": "C-C", "radicals_formed": "[CH3] + C[C](C)c1csc(-c2ccccc2)n1", "bond_dissociation_enthalpy_ev": 3.328}